**Calculated conformers of CO[C@@H]1CC[C@H](/C=N/O)c2cnncc2N1 (isolated molecules, atoms numbered as in the SMILES, hydrogens last, ±0.1 kcal/mol)**

{"conformer": "1", "shape": "C1-O2-C3-C4 -171°; C5-C6-C7-N8 120°; C7-N8-O9-H27 -179°", "relative_energy_kcal_per_mol": 0.00}
{"conformer": "2", "shape": "C1-O2-C3-C4 -170°; C5-C6-C7-N8 -9°; C7-N8-O9-H27 179°", "relative_energy_kcal_per_mol": 0.41}
{"conformer": "3", "shape": "C1-O2-C3-C4 -67°; C5-C6-C7-N8 119°; C7-N8-O9-H27 -179°", "relative_energy_kcal_per_mol": 1.89}
{"conformer": "4", "shape": "C1-O2-C3-C4 -66°; C5-C6-C7-N8 -8°; C7-N8-O9-H27 180°", "relative_energy_kcal_per_mol": 2.14}
{"conformer": "5", "shape": "C1-O2-C3-C4 -157°; C5-C6-C7-N8 117°; C7-N8-O9-H27 -179°", "relative_energy_kcal_per_mol": 2.71}